# Reaction energies, calculated (gas phase, 298.15 K, from a machine-learned potential, ±3 kJ/mol)

{"reaction": "C#Cc1ccc(CC)o1 + chlorine, ClCl → C#Cc1oc(CC)cc1Cl + hydrogen chloride, Cl", "type": "chlorination of the aromatic ring", "reaction_enthalpy_kj_per_mol": -110.3}
{"reaction": "C#Cc1ccc(CC)o1 + chlorine, ClCl → C#Cc1ccc(CCCl)o1 + hydrogen chloride, Cl", "type": "chlorination of a saturated carbon", "reaction_enthalpy_kj_per_mol": -117.6}
{"reaction": "C#Cc1ccc(CC)o1 + hydrogen, [H][H] → C=Cc1ccc(CC)o1", "type": "hydrogenation of the C#C bond to C=C", "reaction_enthalpy_kj_per_mol": -184.4}
{"reaction": "C#Cc1ccc(CC)o1 + nitric acid, O[N+](=O)[O-] → C#Cc1oc(CC)cc1[N+](=O)[O-] + water, O", "type": "nitration of the aromatic ring with nitric acid", "reaction_enthalpy_kj_per_mol": -108.0}
{"reaction": "C#Cc1ccc(CC)o1 + nitric acid, O[N+](=O)[O-] → C#Cc1cc([N+](=O)[O-])c(CC)o1 + water, O", "type": "nitration of the aromatic ring with nitric acid", "reaction_enthalpy_kj_per_mol": -116.9}
{"reaction": "C#Cc1ccc(CC)o1 + methane, C → acetylene, C#C + CCc1ccc(C)o1", "type": "exchange of groups with methane", "reaction_enthalpy_kj_per_mol": 23.7}
{"reaction": "C#Cc1ccc(CC)o1 + methane, C → C#Cc1ccc(C)o1 + ethane, CC", "type": "exchange of groups with methane", "reaction_enthalpy_kj_per_mol": 10.0}
{"reaction": "C#Cc1ccc(CC)o1 + chlorine, ClCl → C#Cc1cc(Cl)c(CC)o1 + hydrogen chloride, Cl", "type": "chlorination of the aromatic ring", "reaction_enthalpy_kj_per_mol": -111.4}